Bond lengths and angles, computed (isolated molecules, atoms numbered as in the SMILES, hydrogens last):

**CS(=O)(=O)CSc1cccc(Br)c1**

{"bond": "C1-S2", "length_angstrom": 1.765}
{"bond": "S2=O3", "length_angstrom": 1.434}
{"bond": "S2=O4", "length_angstrom": 1.433}
{"bond": "S2-C5", "length_angstrom": 1.789}
{"bond": "C5-S6", "length_angstrom": 1.800}
{"bond": "S6-C7", "length_angstrom": 1.775}
{"bond": "C7:C8", "length_angstrom": 1.392}
{"bond": "C8:C9", "length_angstrom": 1.390}
{"bond": "C9:C10", "length_angstrom": 1.390}
{"bond": "C10:C11", "length_angstrom": 1.389}
{"bond": "C11-Br12", "length_angstrom": 1.888}
{"bond": "C11:C13", "length_angstrom": 1.387}
{"bond": "C13:C7", "length_angstrom": 1.395}

{"angle": "C1-S2-O3", "value_degrees": 108.5}
{"angle": "C1-S2-O4", "value_degrees": 108.2}
{"angle": "C1-S2-C5", "value_degrees": 103.6}
{"angle": "O3-S2-O4", "value_degrees": 120.2}
{"angle": "O3-S2-C5", "value_degrees": 106.3}
{"angle": "O4-S2-C5", "value_degrees": 108.9}
{"angle": "S2-C5-S6", "value_degrees": 115.3}
{"angle": "C5-S6-C7", "value_degrees": 101.2}
{"angle": "S6-C7-C8", "value_degrees": 120.8}
{"angle": "S6-C7-C13", "value_degrees": 118.6}
{"angle": "C8-C7-C13", "value_degrees": 120.6}
{"angle": "C7-C8-C9", "value_degrees": 119.5}
{"angle": "C8-C9-C10", "value_degrees": 120.7}
{"angle": "C9-C10-C11", "value_degrees": 119.0}

**CS(=O)(=O)CSc1ncc([N+](=O)[O-])c(S)c1[C@@H](N)Cl**

{"bond": "C1-S2", "length_angstrom": 1.766}
{"bond": "S2=O3", "length_angstrom": 1.435}
{"bond": "S2=O4", "length_angstrom": 1.433}
{"bond": "S2-C5", "length_angstrom": 1.793}
{"bond": "C5-S6", "length_angstrom": 1.792}
{"bond": "S6-C7", "length_angstrom": 1.773}
{"bond": "C7:N8", "length_angstrom": 1.335}
{"bond": "N8:C9", "length_angstrom": 1.323}
{"bond": "C9:C10", "length_angstrom": 1.387}
{"bond": "C10-N11", "length_angstrom": 1.461}
{"bond": "N11=O12", "length_angstrom": 1.228}
{"bond": "N11-O13", "length_angstrom": 1.219}
{"bond": "C10:C14", "length_angstrom": 1.402}
{"bond": "C14-S15", "length_angstrom": 1.751}
{"bond": "C14:C16", "length_angstrom": 1.409}
{"bond": "C16-C17", "length_angstrom": 1.510}
{"bond": "C17-N18", "length_angstrom": 1.410}
{"bond": "C17-Cl19", "length_angstrom": 1.853}
{"bond": "C16:C7", "length_angstrom": 1.401}

{"angle": "C1-S2-O3", "value_degrees": 107.9}
{"angle": "C1-S2-O4", "value_degrees": 108.3}
{"angle": "C1-S2-C5", "value_degrees": 105.0}
{"angle": "O3-S2-O4", "value_degrees": 120.4}
{"angle": "O3-S2-C5", "value_degrees": 108.3}
{"angle": "O4-S2-C5", "value_degrees": 106.0}
{"angle": "S2-C5-S6", "value_degrees": 113.8}
{"angle": "C5-S6-C7", "value_degrees": 99.7}
{"angle": "S6-C7-N8", "value_degrees": 116.0}
{"angle": "S6-C7-C16", "value_degrees": 119.9}
{"angle": "N8-C7-C16", "value_degrees": 124.1}
{"angle": "C7-N8-C9", "value_degrees": 117.5}
{"angle": "N8-C9-C10", "value_degrees": 123.0}
{"angle": "C9-C10-N11", "value_degrees": 115.1}

**CS(=O)(=O)CSc1sccc1C(F)F**

{"bond": "C1-S2", "length_angstrom": 1.765}
{"bond": "S2=O3", "length_angstrom": 1.433}
{"bond": "S2=O4", "length_angstrom": 1.434}
{"bond": "S2-C5", "length_angstrom": 1.787}
{"bond": "C5-S6", "length_angstrom": 1.803}
{"bond": "S6-C7", "length_angstrom": 1.747}
{"bond": "C7:S8", "length_angstrom": 1.720}
{"bond": "S8:C9", "length_angstrom": 1.708}
{"bond": "C9:C10", "length_angstrom": 1.366}
{"bond": "C10:C11", "length_angstrom": 1.419}
{"bond": "C11-C12", "length_angstrom": 1.496}
{"bond": "C12-F13", "length_angstrom": 1.357}
{"bond": "C12-F14", "length_angstrom": 1.364}
{"bond": "C11:C7", "length_angstrom": 1.374}

{"angle": "C1-S2-O3", "value_degrees": 108.7}
{"angle": "C1-S2-O4", "value_degrees": 108.0}
{"angle": "C1-S2-C5", "value_degrees": 103.9}
{"angle": "O3-S2-O4", "value_degrees": 120.2}
{"angle": "O3-S2-C5", "value_degrees": 106.5}
{"angle": "O4-S2-C5", "value_degrees": 108.4}
{"angle": "S2-C5-S6", "value_degrees": 114.8}
{"angle": "C5-S6-C7", "value_degrees": 101.7}
{"angle": "S6-C7-S8", "value_degrees": 120.9}
{"angle": "S6-C7-C11", "value_degrees": 127.9}
{"angle": "S8-C7-C11", "value_degrees": 111.2}
{"angle": "C7-S8-C9", "value_degrees": 92.0}
{"angle": "S8-C9-C10", "value_degrees": 112.0}
{"angle": "C9-C10-C11", "value_degrees": 112.4}

**CS(=O)(=O)Cc1cccc(N)c1**

{"bond": "C1-S2", "length_angstrom": 1.766}
{"bond": "S2=O3", "length_angstrom": 1.434}
{"bond": "S2=O4", "length_angstrom": 1.435}
{"bond": "S2-C5", "length_angstrom": 1.788}
{"bond": "C5-C6", "length_angstrom": 1.499}
{"bond": "C6:C7", "length_angstrom": 1.394}
{"bond": "C7:C8", "length_angstrom": 1.391}
{"bond": "C8:C9", "length_angstrom": 1.387}
{"bond": "C9:C10", "length_angstrom": 1.398}
{"bond": "C10-N11", "length_angstrom": 1.393}
{"bond": "C10:C12", "length_angstrom": 1.395}
{"bond": "C12:C6", "length_angstrom": 1.392}

{"angle": "C1-S2-O3", "value_degrees": 108.4}
{"angle": "C1-S2-O4", "value_degrees": 107.9}
{"angle": "C1-S2-C5", "value_degrees": 104.0}
{"angle": "O3-S2-O4", "value_degrees": 119.8}
{"angle": "O3-S2-C5", "value_degrees": 107.3}
{"angle": "O4-S2-C5", "value_degrees": 108.3}
{"angle": "S2-C5-C6", "value_degrees": 113.6}
{"angle": "C5-C6-C7", "value_degrees": 119.9}
{"angle": "C5-C6-C12", "value_degrees": 120.1}
{"angle": "C7-C6-C12", "value_degrees": 120.0}
{"angle": "C6-C7-C8", "value_degrees": 119.5}
{"angle": "C7-C8-C9", "value_degrees": 120.6}
{"angle": "C8-C9-C10", "value_degrees": 120.2}
{"angle": "C9-C10-N11", "value_degrees": 120.6}

**CS(=O)(=O)Cc1csnc1Cl**

{"bond": "C1-S2", "length_angstrom": 1.764}
{"bond": "S2=O3", "length_angstrom": 1.434}
{"bond": "S2=O4", "length_angstrom": 1.432}
{"bond": "S2-C5", "length_angstrom": 1.790}
{"bond": "C5-C6", "length_angstrom": 1.488}
{"bond": "C6:C7", "length_angstrom": 1.372}
{"bond": "C7:S8", "length_angstrom": 1.694}
{"bond": "S8:N9", "length_angstrom": 1.644}
{"bond": "N9:C10", "length_angstrom": 1.308}
{"bond": "C10-Cl11", "length_angstrom": 1.720}
{"bond": "C10:C6", "length_angstrom": 1.424}

{"angle": "C1-S2-O3", "value_degrees": 108.3}
{"angle": "C1-S2-O4", "value_degrees": 108.7}
{"angle": "C1-S2-C5", "value_degrees": 103.8}
{"angle": "O3-S2-O4", "value_degrees": 120.2}
{"angle": "O3-S2-C5", "value_degrees": 107.5}
{"angle": "O4-S2-C5", "value_degrees": 107.1}
{"angle": "S2-C5-C6", "value_degrees": 112.8}
{"angle": "C5-C6-C7", "value_degrees": 126.1}
{"angle": "C5-C6-C10", "value_degrees": 125.5}
{"angle": "C7-C6-C10", "value_degrees": 108.4}
{"angle": "C6-C7-S8", "value_degrees": 109.5}
{"angle": "C7-S8-N9", "value_degrees": 95.8}
{"angle": "S8-N9-C10", "value_degrees": 108.2}
{"angle": "N9-C10-Cl11", "value_degrees": 119.4}

**CS(=O)(=O)Cc1ncc(F)o1**

{"bond": "C1-S2", "length_angstrom": 1.763}
{"bond": "S2=O3", "length_angstrom": 1.432}
{"bond": "S2=O4", "length_angstrom": 1.432}
{"bond": "S2-C5", "length_angstrom": 1.797}
{"bond": "C5-C6", "length_angstrom": 1.477}
{"bond": "C6:N7", "length_angstrom": 1.290}
{"bond": "N7:C8", "length_angstrom": 1.394}
{"bond": "C8:C9", "length_angstrom": 1.345}
{"bond": "C9-F10", "length_angstrom": 1.304}
{"bond": "C9:O11", "length_angstrom": 1.346}
{"bond": "O11:C6", "length_angstrom": 1.362}

{"angle": "C1-S2-O3", "value_degrees": 108.4}
{"angle": "C1-S2-O4", "value_degrees": 108.8}
{"angle": "C1-S2-C5", "value_degrees": 103.5}
{"angle": "O3-S2-O4", "value_degrees": 120.7}
{"angle": "O3-S2-C5", "value_degrees": 107.4}
{"angle": "O4-S2-C5", "value_degrees": 106.6}
{"angle": "S2-C5-C6", "value_degrees": 112.0}
{"angle": "C5-C6-N7", "value_degrees": 128.1}
{"angle": "C5-C6-O11", "value_degrees": 117.6}
{"angle": "N7-C6-O11", "value_degrees": 114.2}
{"angle": "C6-N7-C8", "value_degrees": 105.0}
{"angle": "N7-C8-C9", "value_degrees": 107.0}
{"angle": "C8-C9-F10", "value_degrees": 133.7}
{"angle": "C8-C9-O11", "value_degrees": 110.6}